Isomers, computed (isolated molecules, 298.15 K)

**C6H6F2O (±0.8 kJ/mol)**

isomer,ΔH relative to the lowest isomer listed (kJ/mol)
C=C(/C=C/C=O)C(F)F,0
C=C(/C=C\C=O)C(F)F,16

**C9H19PSi (±0.9 kJ/mol)**

isomer,ΔH relative to the lowest isomer listed (kJ/mol)
C=C[C@H]([SiH3])C[C@H](C=C)P(C)C,0
C=C[C@H]([SiH3])C[C@@H](C=C)P(C)C,3

**C5H7NO2 (±0.8 kJ/mol)**

isomer,ΔH relative to the lowest isomer listed (kJ/mol)
N#CC/C=C/COO,0
N#CC/C=C\COO,2

**C5H9F (±0.7 kJ/mol)**

isomer,ΔH relative to the lowest isomer listed (kJ/mol)
CC[C@H]1C[C@@H]1F,0
CC[C@H]1C[C@H]1F,1

**C9H16O3 (±0.9 kJ/mol)**

isomer,ΔH relative to the lowest isomer listed (kJ/mol)
O=C(O)[C@H]1CCCC[C@@H]1CCO,0
O=C(O)[C@H]1CCCC[C@H]1CCO,8

**C8H17NS (±1.9 kJ/mol)**

isomer,ΔH relative to the lowest isomer listed (kJ/mol)
CS[C@H]1CCC[C@@H](CN)C1,0
CS[C@@H]1CC[C@@H](CN)CC1,0
CS[C@H]1CCCC[C@@H]1CN,1
CN(C)[C@H]1CCCC[C@@H]1S,36
CN(C)[C@@H]1CC[C@@H](S)CC1,41
CN(C)[C@H]1CCC[C@H](S)C1,41
CS[C@H]1CCC[C@@H]1N(C)C,64
CS[C@H]1CC[C@H](N(C)C)C1,66

**C9H19BN4O6S (±1.3 kJ/mol)**

isomer,ΔH relative to the lowest isomer listed (kJ/mol)
NC[C@H]1[C@@H](/C=N/O)CC[C@H](C(N)=O)[C@@]1(B(O)O)S(N)(=O)=O,0
NC[C@H]1[C@H](/C=N/O)CC[C@H](C(N)=O)[C@]1(B(O)O)S(N)(=O)=O,11
NC[C@H]1[C@H](/C=N\O)CC[C@H](C(N)=O)[C@]1(B(O)O)S(N)(=O)=O,16
NC[C@H]1[C@H](/C=N/O)CC[C@@H](C(N)=O)[C@]1(B(O)O)S(N)(=O)=O,31

**C8H9N7O2 (±3 kJ/mol)**

isomer,ΔH relative to the lowest isomer listed (kJ/mol)
CC(=O)Nc1c[nH]c(NC(=O)c2nnn[nH]2)c1,0
Nc1ccnc(NC(=O)n2ncnn2)c1CO,15
CC(=O)Nc1ncc(COc2ncn[nH]2)nn1,63
COc1nnc(C)nc1NC(=O)c1cn[nH]n1,97
CN(C)c1nnoc1C(=O)Nc1cnncn1,238